**Computed electron affinities of radicals (gas phase, 298.15 K, ±0.5 kcal/mol)**

radical,anion,electron affinity (kcal/mol)
CSC1C[N]1,CSC1C[N-]1,34.5
[S]c1ccccc1,[S-]c1ccccc1,54.3
C#C[CH]C(=O)OCBr,C#C[CH-]C(=O)OCBr,59.7
CC(=O)C(=O)[CH]B(O)O,CC(=O)C(=O)[CH-]B(O)O,64.9
[O]OC(=O)CC(F)F,O=C(CC(F)F)O[O-],66.7
[CH2]C(=O)C(=O)CB(O)O,[CH2-]C(=O)C(=O)CB(O)O,69.6
O=C([CH]C(F)F)OO,O=C([CH-]C(F)F)OO,71.0
[C]#CCC(=O)OCBr,[C-]#CCC(=O)OCBr,79.9
CC(=O)C(=O)CB([O])O,CC(=O)C(=O)CB([O-])O,85.4
[O]C(=O)N(Br)C=O,O=CN(Br)C(=O)[O-],105.3